Geometry and vibrations (computed, isolated molecules, Å, at the energy minimum)

N#C[C@H]1CC[C@@H]2C[C@H](C(F)(F)F)CC[C@H]2N1, C11H15F3N2

Vibrational wavenumbers, cm⁻¹: 44, 60, 100, 111, 140, 152, 208, 228, 243, 288, 306, 338, 356, 412, 417, 426, 458, 477, 505, 542, 556, 570, 594, 628, 711, 779, 806, 842, 859, 875, 912, 924, 950, 991, 1002, 1036, 1038, 1079, 1087, 1119, 1127, 1144, 1154, 1157, 1171, 1188, 1204, 1225, 1248, 1274, 1280, 1306, 1309, 1330, 1333, 1339, 1348, 1364, 1370, 1379, 1386, 1395, 1414, 1419, 1432, 1486, 1490, 1496, 1499, 1502, 1511, 2296, 2898, 2947, 3008, 3019, 3033, 3033, 3041, 3052, 3056, 3080, 3080, 3093, 3106, 3110, 3515
Zero-point energy: 675 kJ/mol
Entropy at 298.15 K (vibrations below 60 cm^-1 counted as 60): 490.6 J/(mol K)
Rotational constants (GHz): 1.546, 0.230, 0.211

31
N#C[C@H]1CC[C@@H]2C[C@H](C(F)(F)F)CC[C@H]2N1
N -0.4059 -2.9497 4.4543
C -0.0988 -2.4711 3.4477
C 0.3014 -1.8656 2.1717
C -0.1881 -2.7048 0.9916
C 0.1975 -2.0245 -0.3158
C -0.2998 -0.5846 -0.3518
C 0.1319 0.1364 -1.6224
C -0.3704 1.5789 -1.6284
C 0.0537 2.2933 -2.8877
F 1.3876 2.3752 -2.9985
F -0.4197 3.5458 -2.9314
F -0.3918 1.6693 -3.9867
C 0.1043 2.3326 -0.3866
C -0.3210 1.5984 0.8796
C 0.1921 0.1689 0.8798
N -0.2652 -0.5243 2.0793
H 1.4022 -1.8512 2.1532
H -1.2723 -2.7943 1.0673
H 0.2392 -3.7052 1.0550
H -0.2040 -2.5842 -1.1620
H 1.2874 -2.0261 -0.4219
H -1.3949 -0.5935 -0.2998
H 1.2240 0.1364 -1.6865
H -0.2419 -0.3983 -2.4963
H -1.4637 1.5770 -1.6500
H 1.1934 2.4137 -0.4168
H -0.2953 3.3457 -0.3869
H -1.4107 1.5732 0.9562
H 0.0518 2.1287 1.7584
H 1.2964 0.1934 0.8319
H -0.0194 0.0109 2.9035

CCOC(/C=C(/F)c1ccno1)=N/O, C8H9FN2O3

Vibrational wavenumbers, cm⁻¹: 24, 34, 53, 92, 106, 141, 180, 203, 222, 260, 269, 315, 328, 362, 379, 450, 547, 564, 609, 634, 680, 703, 723, 817, 822, 847, 885, 911, 930, 941, 962, 997, 1030, 1046, 1093, 1146, 1153, 1188, 1212, 1246, 1303, 1330, 1368, 1379, 1391, 1422, 1455, 1495, 1508, 1511, 1527, 1602, 1678, 1737, 3050, 3055, 3100, 3132, 3138, 3219, 3258, 3294, 3854
Zero-point energy: 448 kJ/mol
Entropy at 298.15 K (vibrations below 60 cm^-1 counted as 60): 488.1 J/(mol K)
Rotational constants (GHz): 0.853, 0.582, 0.391

23
CCOC(/C=C(/F)c1ccno1)=N/O
C -1.9655 0.6720 1.9790
C -1.3619 -0.6667 1.6415
O -0.9329 -0.5908 0.2748
C -0.2108 -1.6212 -0.1838
C 0.4042 -1.4053 -1.4925
C 0.8933 -0.2401 -1.9186
F 1.3093 -0.1484 -3.1945
C 1.1010 1.0159 -1.2149
C 1.1925 2.2875 -1.6859
C 1.4355 3.0467 -0.5159
N 1.4980 2.2964 0.5546
O 1.2946 0.9961 0.1138
N -0.1427 -2.7101 0.4885
O 0.6820 -3.6411 -0.1765
H -1.2216 1.4600 1.8782
H -2.8022 0.8922 1.3190
H -2.3280 0.6648 3.0057
H -2.0780 -1.4818 1.7451
H -0.4964 -0.8952 2.2633
H 0.4555 -2.2514 -2.1609
H 1.0957 2.6188 -2.7022
H 1.5680 4.1101 -0.4119
H 0.6106 -4.4083 0.3942

CCOC(/C=C(\F)c1ccno1)=N\O, C8H9FN2O3

Vibrational wavenumbers, cm⁻¹: 29, 44, 63, 81, 95, 111, 170, 213, 227, 258, 285, 304, 350, 359, 411, 417, 472, 567, 632, 692, 707, 710, 812, 814, 821, 859, 884, 912, 925, 934, 967, 984, 1014, 1043, 1079, 1108, 1136, 1187, 1226, 1274, 1310, 1334, 1357, 1384, 1404, 1419, 1438, 1492, 1506, 1515, 1526, 1615, 1668, 1725, 3050, 3068, 3123, 3131, 3147, 3226, 3256, 3296, 3844
Zero-point energy: 449 kJ/mol
Entropy at 298.15 K (vibrations below 60 cm^-1 counted as 60): 492.1 J/(mol K)
Rotational constants (GHz): 1.504, 0.334, 0.277

23
CCOC(/C=C(\F)c1ccno1)=N\O
C 1.2085 2.8766 1.4978
C -0.1883 2.3439 1.6909
O -0.5097 1.5869 0.5049
C -1.3131 0.5198 0.6144
C -0.9379 -0.6688 -0.1364
C 0.1896 -0.8725 -0.8265
F 1.1772 0.0241 -0.9151
C 0.4999 -2.0794 -1.5680
C 1.5826 -2.4184 -2.3159
C 1.2631 -3.7237 -2.7669
N 0.0997 -4.1297 -2.3302
O -0.3967 -3.0798 -1.5601
N -2.4223 0.4212 1.2615
O -2.7784 1.6230 1.8822
H 1.2589 3.4898 0.6005
H 1.9223 2.0618 1.3994
H 1.4894 3.4903 2.3529
H -0.2529 1.6865 2.5571
H -0.9151 3.1422 1.8107
H -1.6559 -1.4746 -0.1378
H 2.4571 -1.8274 -2.5098
H 1.8380 -4.3836 -3.3941
H -3.6161 1.3917 2.2886

CC[C@H]1CCCCCC[C@H]1C#N, C11H19N

Vibrational wavenumbers, cm⁻¹: 61, 90, 125, 148, 177, 184, 216, 253, 265, 282, 317, 351, 385, 411, 453, 479, 517, 546, 640, 737, 752, 798, 821, 839, 854, 896, 923, 951, 982, 1002, 1020, 1037, 1067, 1091, 1112, 1137, 1143, 1145, 1157, 1173, 1230, 1245, 1269, 1282, 1303, 1314, 1320, 1329, 1358, 1372, 1375, 1385, 1392, 1396, 1404, 1410, 1415, 1420, 1486, 1490, 1492, 1497, 1500, 1507, 1516, 1518, 1520, 2284, 3009, 3023, 3026, 3029, 3031, 3033, 3041, 3048, 3052, 3057, 3061, 3064, 3068, 3072, 3076, 3088, 3100, 3107, 3119
Zero-point energy: 746 kJ/mol
Entropy at 298.15 K (vibrations below 60 cm^-1 counted as 60): 451.2 J/(mol K)
Rotational constants (GHz): 1.232, 0.690, 0.598

31
CC[C@H]1CCCCCC[C@H]1C#N
C -2.1290 -2.5064 -0.2496
C -0.8333 -2.0662 -0.9169
C -0.2327 -0.7801 -0.3439
C 1.0952 -0.4392 -1.0433
C 2.2677 -0.1393 -0.1093
C 2.2043 1.1217 0.7550
C 1.1062 1.1344 1.8274
C -0.1801 1.8826 1.4501
C -0.6838 1.7590 0.0161
C -1.2406 0.3879 -0.3882
C -1.7998 0.5058 -1.7428
N -2.2155 0.6058 -2.8179
H -2.4304 -3.4905 -0.6043
H -2.0087 -2.5656 0.8338
H -2.9491 -1.8215 -0.4622
H -0.0837 -2.8526 -0.8044
H -0.9908 -1.9394 -1.9909
H -0.0373 -0.9691 0.7130
H 0.9527 0.3844 -1.7476
H 1.3827 -1.2959 -1.6563
H 3.1731 -0.0824 -0.7179
H 2.4027 -0.9994 0.5548
H 3.1716 1.2101 1.2523
H 2.1183 2.0071 0.1192
H 1.4958 1.6148 2.7262
H 0.8845 0.1085 2.1232
H -0.9787 1.5982 2.1405
H -0.0043 2.9473 1.6184
H -1.4833 2.4882 -0.1245
H 0.1029 2.0426 -0.6832
H -2.0769 0.1492 0.2733